**Conformers (calculated, isolated molecules, atoms numbered as in the SMILES, hydrogens last, machine-learned potential, ±0.004 eV)**

**OCCc1ccc2ccccc2n1**

conformer: shape | ΔE (eV)
1: H14-O1-C2-C3 -61°; O1-C2-C3-C4 67°; C2-C3-C4-C5 164°; hydrogen bond O1-H···N13 2.07 Å | 0.000
2: H14-O1-C2-C3 56°; O1-C2-C3-C4 -69°; C2-C3-C4-C5 -150°; hydrogen bond O1-H···N13 2.02 Å | 0.004

**OCCc1ccc2cn[nH]c2c1**

1: H13-O1-C2-C3 -58°; O1-C2-C3-C4 62°; C2-C3-C4-C5 81° | 0.000
2: H13-O1-C2-C3 -180°; O1-C2-C3-C4 -179°; C2-C3-C4-C5 80° | 0.058
3: H13-O1-C2-C3 -172°; O1-C2-C3-C4 68°; C2-C3-C4-C5 92° | 0.066
4: H13-O1-C2-C3 -64°; O1-C2-C3-C4 -177°; C2-C3-C4-C5 84° | 0.067
5: H13-O1-C2-C3 -59°; O1-C2-C3-C4 -68°; C2-C3-C4-C5 -165° | 0.098

**OCCc1ccc2cnsc2c1**

1: H13-O1-C2-C3 62°; O1-C2-C3-C4 -62°; C2-C3-C4-C5 93° | 0.000
2: H13-O1-C2-C3 -178°; O1-C2-C3-C4 -178°; C2-C3-C4-C5 82° | 0.034
3: H13-O1-C2-C3 173°; O1-C2-C3-C4 -69°; C2-C3-C4-C5 76° | 0.039
4: H13-O1-C2-C3 66°; O1-C2-C3-C4 177°; C2-C3-C4-C5 -85° | 0.043
5: H13-O1-C2-C3 -66°; O1-C2-C3-C4 -178°; C2-C3-C4-C5 -81° | 0.045

**OCCc1cccc(C#C[C@@H]2CC[C@@H]3CCNC[C@@H]3C2)c1**

1: H22-O1-C2-C3 -59°; O1-C2-C3-C4 63°; C2-C3-C4-C5 84° | 0.000
2: H22-O1-C2-C3 -60°; O1-C2-C3-C4 63°; C2-C3-C4-C5 84° | 0.001
3: H22-O1-C2-C3 -59°; O1-C2-C3-C4 62°; C2-C3-C4-C5 -95° | 0.011
4: H22-O1-C2-C3 64°; O1-C2-C3-C4 177°; C2-C3-C4-C5 84° | 0.059
5: H22-O1-C2-C3 -172°; O1-C2-C3-C4 69°; C2-C3-C4-C5 -81° | 0.067

**OCCc1cccc(C#C[C@@H]2CC[C@@H]3CCNC[C@H]3C2)c1**

1: H22-O1-C2-C3 60°; O1-C2-C3-C4 -63°; C2-C3-C4-C5 -85°; C10 on C11 axial; C15 on C14 equatorial; C18 on C19 equatorial; C13 on C14 equatorial; C20 on C19 equatorial | 0.000
2: H22-O1-C2-C3 59°; O1-C2-C3-C4 -62°; C2-C3-C4-C5 94°; C10 on C11 axial; C15 on C14 equatorial; C18 on C19 equatorial; C13 on C14 equatorial; C20 on C19 equatorial | 0.000
3: H22-O1-C2-C3 -65°; O1-C2-C3-C4 -177°; C2-C3-C4-C5 85°; C10 on C11 axial; C15 on C14 equatorial; C18 on C19 equatorial; C13 on C14 equatorial; C20 on C19 equatorial | 0.053
4: H22-O1-C2-C3 -65°; O1-C2-C3-C4 -177°; C2-C3-C4-C5 85°; C10 on C11 axial; C15 on C14 equatorial; C18 on C19 equatorial; C13 on C14 equatorial; C20 on C19 equatorial | 0.055
5: H22-O1-C2-C3 66°; O1-C2-C3-C4 178°; C2-C3-C4-C5 86°; C10 on C11 axial; C15 on C14 equatorial; C18 on C19 equatorial; C13 on C14 equatorial; C20 on C19 equatorial | 0.057

**OCCc1cccc(C#Cc2nncs2)c1**

1: H17-O1-C2-C3 63°; O1-C2-C3-C4 -63°; C2-C3-C4-C5 94° | 0.000
2: H17-O1-C2-C3 62°; O1-C2-C3-C4 -62°; C2-C3-C4-C5 95° | 0.003
3: H17-O1-C2-C3 -61°; O1-C2-C3-C4 63°; C2-C3-C4-C5 80° | 0.009
4: H17-O1-C2-C3 -174°; O1-C2-C3-C4 67°; C2-C3-C4-C5 -83° | 0.039
5: H17-O1-C2-C3 -179°; O1-C2-C3-C4 -178°; C2-C3-C4-C5 92° | 0.042